**Calculated electron affinities of radicals (isolated molecules, 298.15 K, machine-learned potential, ±0.5 kcal/mol)**

radical: anion | electron affinity (kcal/mol)
[CH2]S(=O)(=O)C1=CC1C(C)C: [CH2-]S(=O)(=O)C1=CC1C(C)C | 59.8
CC1=CC1[CH]C#N: CC1=CC1[CH-]C#N | 30.0